Calculated electron affinities of radicals (gas phase, 298.15 K, ±0.5 kcal/mol)

radical	anion	electron affinity (kcal/mol)
C=CC([NH])NC=CC(=C)C	C=CC([NH-])NC=CC(=C)C	38.6
C=CC(N)[N]C=CC(=C)C	C=CC(N)[N-]C=CC(=C)C	38.9
C=CC(N)[N]C=CCl	C=CC(N)[N-]C=CCl	40.0
C=CC([NH])NC=CCl	C=CC([NH-])NC=CCl	40.1
C=CC(F)[N]C=CCF	C=CC(F)[N-]C=CCF	49.2
C=CC(F)[N]C=COC(F)(F)F	C=CC(F)[N-]C=COC(F)(F)F	50.2